Interaction energies, computed (isolated molecules, molecules kept rigid in the shapes that they have in contact, zero with the same shapes far apart, ±0.1 kcal/mol)

Cl and CC(C)(C)C, Cl···C:

| distance (Å) | energy (kcal/mol) |
| --- | --- |
| 3.53 | -0.7 |
| 3.73 | -1.5 |
| 3.93 | -1.7 |
| 4.13 | -1.6 |
| 4.33 | -1.3 |
| 4.63 | -1.0 |
| 4.93 | -0.7 |
| 5.43 | -0.4 |
| 5.93 | -0.2 |
| 6.93 | -0.1 |
| 7.93 | 0.0 |
| 9.93 | 0.0 |

C=CCC(=O)S and CN, S···N:

| distance (Å) | energy (kcal/mol) |
| --- | --- |
| 2.87 | -4.0 |
| 3.07 | -7.3 |
| 3.27 | -8.0 |
| 3.47 | -7.6 |
| 3.67 | -6.6 |
| 3.97 | -5.0 |
| 4.27 | -3.7 |
| 4.77 | -2.1 |
| 5.27 | -1.2 |
| 6.27 | -0.4 |
| 7.27 | -0.2 |
| 9.27 | 0.0 |